Computed bonds broken and formed (gas phase, 298.15 K, bond dissociation enthalpies in kJ/mol, ±1.8 kJ/mol)

C=C=Cc1cccs1 + hydrogen fluoride (F) -> 2-fluorothiophene (Fc1cccs1) + allene (C=C=C); broken C-C in C=C=Cc1cccs1 420.5, F-H in hydrogen fluoride (F) 570.3; formed C-F in 2-fluorothiophene (Fc1cccs1) 519.1, C-H in allene (C=C=C) 379.1; ΔH 990.8 - 898.2 = 92.6 kJ/mol

C[SiH2]SC + hydrogen bromide (Br) -> bromomethane (CBr) + C[SiH2]S; broken C-S in C[SiH2]SC 305.9, Br-H in hydrogen bromide (Br) 364.7; formed C-Br in bromomethane (CBr) 293.5, S-H in C[SiH2]S 373.8; ΔH 670.6 - 667.3 = 3.3 kJ/mol